# Proton affinities (computed, gas phase, 298.15 K, machine-learned potential, ±0.02 eV)

## COc1ccc2cccc(NC(C)=O)c2c1

ion formed	atom	proton affinity (eV)
COc1ccc2cccc(NC(C)=[OH+])c2c1	O	9.511
C[OH+]c1ccc2cccc(NC(C)=O)c2c1	O	8.365

## OCC=C=CCCO

ion formed	atom	proton affinity (eV)
OCCC=C=CC[OH2+]	O	9.141
OCC=C=CCC[OH2+]	O	9.089

## NCCC(O)Cc1ccccc1

ion formed	atom	proton affinity (eV)
[NH3+]CCC(O)Cc1ccccc1	N	10.037

## CC(C)CNC(=O)NCCN

ion formed	atom	proton affinity (eV)
CC(C)CNC(=O)NCC[NH3+]	N	10.307
CC(C)CNC(=[OH+])NCCN	O	10.303